Geometry and vibrations, computed (gas phase, Å, at the energy minimum)

Oc1ccnc(N[C@H]2CC[C@H]3CCOC[C@@H]3C2)c1, C14H20N2O2:

38
Oc1ccnc(N[C@H]2CC[C@H]3CCOC[C@@H]3C2)c1
H 0.9799 2.8697 -3.1219
H 3.0989 1.5847 -3.2631
H 1.9290 2.0873 0.4450
O 3.8259 2.2408 -1.4501
H -3.2735 -3.8629 4.1279
C 1.9585 1.2350 -0.2420
C -1.6059 -1.8873 1.3073
C -3.2871 -3.2494 2.3277
H 4.0823 0.9639 0.0875
H 3.4597 3.3140 -3.1137
H 1.0007 0.6648 -2.0549
C -3.3998 -2.5518 0.0677
H -1.1136 1.6100 -1.6935
H 3.4564 0.2142 -1.3921
C -3.9699 -3.2520 1.1089
O -3.8424 -3.9349 3.3580
C 0.0243 -0.3107 0.3436
C 1.0215 1.5498 -1.4065
H 1.5300 3.6255 -1.6267
H -4.9036 -3.7808 1.0017
C -2.0956 -2.5649 2.4397
H -1.8136 0.8061 0.3994
C -0.7443 1.0063 0.3530
H 1.7581 0.0616 1.5603
H -0.4937 2.8926 -0.6739
N -2.2470 -1.8705 0.1383
H -0.1666 -0.8078 -0.6066
N -0.3957 -1.2401 1.3759
H -0.4725 1.5569 1.2587
C 1.5206 -0.0389 0.4968
C -0.3992 1.8278 -0.8978
C 1.5792 2.7100 -2.2223
H -3.8946 -2.5250 -0.8946
H 2.0807 -0.9032 0.1315
H -0.0635 -1.0423 2.3045
C 3.0271 2.4577 -2.6006
C 3.3888 1.0991 -0.7421
H -1.5399 -2.5555 3.3693

Frequencies (harmonic, cm-1): 28, 36, 53, 100, 124, 182, 190, 202, 212, 232, 274, 328, 354, 362, 389, 391, 420, 430, 455, 468, 472, 484, 526, 534, 587, 661, 669, 680, 740, 760, 806, 815, 828, 833, 872, 895, 911, 936, 962, 978, 984, 994, 1012, 1018, 1032, 1072, 1099, 1113, 1121, 1137, 1142, 1150, 1172, 1174, 1186, 1196, 1217, 1227, 1254, 1265, 1292, 1298, 1312, 1315, 1324, 1334, 1342, 1353, 1358, 1370, 1381, 1383, 1387, 1398, 1408, 1410, 1423, 1451, 1480, 1487, 1491, 1499, 1507, 1510, 1531, 1550, 1644, 1662, 2960, 2978, 2988, 3012, 3017, 3021, 3026, 3034, 3060, 3074, 3079, 3089, 3090, 3104, 3107, 3167, 3174, 3229, 3616, 3834
Zero-point energy: 869.1 kJ/mol
Entropy at 298.15 K (vibrations below 60 cm^-1 counted as 60): 521.1 J/(mol K)
Rotational constants (GHz): 1.427, 0.160, 0.151

Oc1ccnc(N[C@H]2CC[C@@H]3CCOC[C@@H]3C2)c1, C14H20N2O2:

38
Oc1ccnc(N[C@H]2CC[C@@H]3CCOC[C@@H]3C2)c1
C -2.2470 -0.1385 1.5194
C 2.6446 0.0761 -3.4423
H 2.9570 1.1102 -5.0035
C 1.8167 -0.1384 -2.3559
O -1.5307 2.2362 3.0276
H -3.5582 0.4633 3.1203
C 0.1980 -0.8270 1.6378
H -0.0171 -1.8883 1.7995
H 4.8643 -2.3608 -2.7930
O 2.3112 1.0789 -4.2943
C -3.2771 0.8165 2.1261
H -0.9046 -0.7360 -1.6276
H 0.6229 0.4405 -0.0403
H -3.0324 -0.1269 -0.4820
C -0.5214 1.4774 2.3900
C 4.0007 -1.7161 -2.6885
H 1.8157 -2.1180 0.2543
H -3.4282 2.8663 2.7944
N 1.3882 -1.4572 -0.3721
H -1.8128 1.0971 -0.2105
H -4.1827 0.8367 1.5148
H -2.5343 2.6710 1.2819
C -2.7256 2.2255 2.2660
H 4.4361 -0.5833 -4.4678
C -2.0774 0.0598 0.0128
H -1.0681 -0.3451 3.2934
H -1.2736 -1.9078 -0.3746
H 0.3733 1.5772 3.0038
C 0.3372 -0.6033 0.1359
H -2.5984 -1.1652 1.6670
C -0.9144 0.0086 2.2698
H 0.9423 0.4789 -2.2235
H 1.1508 -0.6123 2.1288
N 3.2319 -1.9522 -1.6283
C -1.0027 -0.8625 -0.5488
C 3.7692 -0.7242 -3.6288
C 2.1518 -1.1701 -1.4679
H -0.3052 1.9128 1.4060

Frequencies (harmonic, cm-1): 25, 42, 50, 121, 146, 180, 215, 225, 235, 251, 275, 317, 333, 378, 384, 400, 413, 440, 448, 469, 484, 516, 529, 582, 616, 628, 662, 676, 751, 778, 781, 802, 831, 840, 843, 884, 901, 938, 979, 980, 984, 987, 1011, 1020, 1036, 1048, 1065, 1082, 1110, 1111, 1128, 1156, 1168, 1183, 1193, 1208, 1230, 1249, 1254, 1263, 1273, 1294, 1316, 1328, 1328, 1335, 1343, 1351, 1361, 1366, 1375, 1386, 1392, 1406, 1411, 1419, 1433, 1472, 1481, 1489, 1494, 1504, 1508, 1515, 1516, 1554, 1631, 1672, 2983, 2988, 3000, 3008, 3012, 3029, 3031, 3032, 3035, 3062, 3074, 3080, 3087, 3093, 3108, 3169, 3196, 3223, 3624, 3839
Zero-point energy: 870.1 kJ/mol
Entropy at 298.15 K (vibrations below 60 cm^-1 counted as 60): 515.1 J/(mol K)
Rotational constants (GHz): 0.982, 0.185, 0.176